Electron affinities of radicals, calculated (isolated molecules, 298.15 K, from a machine-learned potential, ±0.5 kcal/mol)

| radical | anion | electron affinity (kcal/mol) |
| --- | --- | --- |
| [S]CC(=S)OCc1ccncc1 | S=C(C[S-])OCc1ccncc1 | 63.6 |